**Computed reaction enthalpies from bond strengths (gas phase, 298.15 K, bond dissociation enthalpies in kcal/mol, machine-learned potential, ±0.5 kcal/mol)**

O=CCCCCc1ccccc1 + hydrogen peroxide, OO → (2-hydroxyethyl)benzene, OCCc1ccccc1 + O=CCCO: ΔH -51.6 kcal/mol
  broken: C-C in O=CCCCCc1ccccc1 89.7, O-O in hydrogen peroxide, OO 50.1
  formed: C-O in (2-hydroxyethyl)benzene, OCCc1ccccc1 95.7, C-O in O=CCCO 95.7

O=CCCCO + water, O → O=CCCC(O)O + hydrogen, [H][H]: ΔH 7.9 kcal/mol
  broken: C-H in O=CCCCO 92.5, O-H in water, O 118.6
  formed: C-O in O=CCCC(O)O 99.1, H-H in hydrogen, [H][H] 104.1

O=CCCCP(=O)(O)O + methane, C → CCCP(=O)(O)O + acetaldehyde, CC=O: ΔH 6.3 kcal/mol
  broken: C-C in O=CCCCP(=O)(O)O 86.4, C-H in methane, C 104.7
  formed: C-C in CCCP(=O)(O)O 89.5, C-H in acetaldehyde, CC=O 95.3

O=CCCCc1ccco1 + chloromethane, CCl → methane, C + O=CCCC(Cl)c1ccco1: ΔH -4.8 kcal/mol
  broken: H-C in O=CCCCc1ccco1 85.5, C-Cl in chloromethane, CCl 83.6
  formed: H-C in methane, C 104.7, C-Cl in O=CCCC(Cl)c1ccco1 69.2